Calculated conformers (gas phase, atoms numbered as in the SMILES, hydrogens last, ±0.1 kcal/mol)

CC(=O)NN1CC[C@H](N)CC1=O:

{"conformer": "1", "shape": "C1-C2-N4-N5 165°; C2-N4-N5-C6 86°; C7-C8-N9-H22 56°", "relative_energy_kcal_per_mol": 0.00}
{"conformer": "2", "shape": "C1-C2-N4-N5 -161°; C2-N4-N5-C6 -87°; C7-C8-N9-H22 -176°", "relative_energy_kcal_per_mol": 0.47}
{"conformer": "3", "shape": "C1-C2-N4-N5 166°; C2-N4-N5-C6 80°; C7-C8-N9-H22 -178°", "relative_energy_kcal_per_mol": 0.88}
{"conformer": "4", "shape": "C1-C2-N4-N5 -166°; C2-N4-N5-C6 -86°; C7-C8-N9-H22 61°", "relative_energy_kcal_per_mol": 1.34}
{"conformer": "5", "shape": "C1-C2-N4-N5 -165°; C2-N4-N5-C6 -81°; C7-C8-N9-H22 -69°", "relative_energy_kcal_per_mol": 1.59}

CC(=O)NN1CC[C@H](O)CC1=O:

{"conformer": "1", "shape": "C1-C2-N4-N5 166°; C2-N4-N5-C6 87°; C7-C8-O9-H22 -68°; hydrogen bond O9-H···O3 2.10 Å", "relative_energy_kcal_per_mol": 0.00}
{"conformer": "2", "shape": "C1-C2-N4-N5 -166°; C2-N4-N5-C6 -82°; C7-C8-O9-H22 -177°", "relative_energy_kcal_per_mol": 1.76}
{"conformer": "3", "shape": "C1-C2-N4-N5 -165°; C2-N4-N5-C6 -84°; C7-C8-O9-H22 -177°", "relative_energy_kcal_per_mol": 1.81}
{"conformer": "4", "shape": "C1-C2-N4-N5 -167°; C2-N4-N5-C6 -85°; C7-C8-O9-H22 179°", "relative_energy_kcal_per_mol": 2.35}
{"conformer": "5", "shape": "C1-C2-N4-N5 166°; C2-N4-N5-C6 81°; C7-C8-O9-H22 -180°", "relative_energy_kcal_per_mol": 2.64}

CC(=O)NN1CC[C@H](OC(C)=O)CC1=O:

{"conformer": "1", "shape": "C1-C2-N4-N5 -169°; C2-N4-N5-C6 -80°; C7-C8-O9-C10 80°; C8-O9-C10-C11 180°", "relative_energy_kcal_per_mol": 0.00}
{"conformer": "2", "shape": "C1-C2-N4-N5 162°; C2-N4-N5-C6 85°; C7-C8-O9-C10 73°; C8-O9-C10-C11 -177°", "relative_energy_kcal_per_mol": 0.08}
{"conformer": "3", "shape": "C1-C2-N4-N5 -162°; C2-N4-N5-C6 -87°; C7-C8-O9-C10 80°; C8-O9-C10-C11 179°", "relative_energy_kcal_per_mol": 0.39}
{"conformer": "4", "shape": "C1-C2-N4-N5 165°; C2-N4-N5-C6 82°; C7-C8-O9-C10 81°; C8-O9-C10-C11 -179°", "relative_energy_kcal_per_mol": 0.49}
{"conformer": "5", "shape": "C1-C2-N4-N5 -162°; C2-N4-N5-C6 -86°; C7-C8-O9-C10 161°; C8-O9-C10-C11 180°", "relative_energy_kcal_per_mol": 0.85}

CC(=O)NN1CC[C@H](S(C)(=O)=O)CC1=O:

{"conformer": "1", "shape": "C1-C2-N4-N5 -164°; C2-N4-N5-C6 -87°; C7-C8-S9-C10 177°", "relative_energy_kcal_per_mol": 0.00}
{"conformer": "2", "shape": "C1-C2-N4-N5 164°; C2-N4-N5-C6 85°; C7-C8-S9-C10 -88°", "relative_energy_kcal_per_mol": 0.61}
{"conformer": "3", "shape": "C1-C2-N4-N5 -162°; C2-N4-N5-C6 -87°; C7-C8-S9-C10 68°", "relative_energy_kcal_per_mol": 0.79}
{"conformer": "4", "shape": "C1-C2-N4-N5 -166°; C2-N4-N5-C6 -84°; C7-C8-S9-C10 164°", "relative_energy_kcal_per_mol": 0.95}
{"conformer": "5", "shape": "C1-C2-N4-N5 166°; C2-N4-N5-C6 81°; C7-C8-S9-C10 178°", "relative_energy_kcal_per_mol": 0.99}

CC(=O)NN1CCCCC1=O:

{"conformer": "1", "shape": "C1-C2-N4-N5 -161°; C2-N4-N5-C6 -87°", "relative_energy_kcal_per_mol": 0.00}
{"conformer": "2", "shape": "C1-C2-N4-N5 -166°; C2-N4-N5-C6 -81°", "relative_energy_kcal_per_mol": 0.16}
{"conformer": "3", "shape": "C1-C2-N4-N5 20°; C2-N4-N5-C6 -119°", "relative_energy_kcal_per_mol": 2.01}
{"conformer": "4", "shape": "C1-C2-N4-N5 163°; C2-N4-N5-C6 82°", "relative_energy_kcal_per_mol": 3.24}
{"conformer": "5", "shape": "C1-C2-N4-N5 166°; C2-N4-N5-C6 79°", "relative_energy_kcal_per_mol": 3.32}

CC(=O)O[C@H]1CCN(C(C)(C)C)C(=O)C1:

{"conformer": "1", "shape": "C1-C2-O4-C5 -179°; C2-O4-C5-C6 80°; C7-N8-C9-C10 -23°", "relative_energy_kcal_per_mol": 0.00}
{"conformer": "2", "shape": "C1-C2-O4-C5 -179°; C2-O4-C5-C6 80°; C7-N8-C9-C10 -23°", "relative_energy_kcal_per_mol": 0.03}
{"conformer": "3", "shape": "C1-C2-O4-C5 178°; C2-O4-C5-C6 162°; C7-N8-C9-C10 -141°", "relative_energy_kcal_per_mol": 0.15}
{"conformer": "4", "shape": "C1-C2-O4-C5 -180°; C2-O4-C5-C6 80°; C7-N8-C9-C10 21°", "relative_energy_kcal_per_mol": 0.24}
{"conformer": "5", "shape": "C1-C2-O4-C5 179°; C2-O4-C5-C6 161°; C7-N8-C9-C10 -132°", "relative_energy_kcal_per_mol": 1.28}